## Computed acidities of C#Cc1cccnc1C (isolated molecules, 298.15 K, ±0.02 eV)

ion formed       atom  deprotonation enthalpy (eV)
[C-]#Cc1cccnc1C  C     15.893